Computed enthalpies of isomers of C7H12O3S (isolated molecules, 298.15 K, ±0.2 kcal/mol):

| isomer | ΔH relative to the lowest isomer listed (kcal/mol) |
| --- | --- |
| CC(=O)CC[C@H](C=O)[S@@](C)=O | 0.0 |
| CC(=O)CC[C@H](C=O)[S@](C)=O | 0.1 |